## Conformers, computed (isolated molecules, atoms numbered as in the SMILES, hydrogens last, ±0.1 kcal/mol)

### CSc1cc(N(C)C)cc2scnc12

| conformer | shape | ΔE (kcal/mol) |
| --- | --- | --- |
| 1 | C1-S2-C3-C4 -130°; C4-C5-N6-C7 165° | 0.00 |
| 2 | C1-S2-C3-C4 130°; C4-C5-N6-C7 25° | 0.01 |
| 3 | C1-S2-C3-C4 128°; C4-C5-N6-C7 -43° | 0.26 |

### CSc1cc(N(C)[C@@H]2CNCC[C@H](CN)C2)nc2cnncc12

| conformer | shape | ΔE (kcal/mol) |
| --- | --- | --- |
| 1 | C1-S2-C3-C4 1°; C4-C5-N6-C7 -13°; C5-N6-C8-C9 -142°; C12-C13-C14-N15 174°; C13-C14-N15-H42 -166° | 0.00 |
| 2 | C1-S2-C3-C4 -113°; C4-C5-N6-C7 169°; C5-N6-C8-C9 -133°; C12-C13-C14-N15 64°; C13-C14-N15-H42 71° | 2.09 |
| 3 | C1-S2-C3-C4 112°; C4-C5-N6-C7 -10°; C5-N6-C8-C9 -135°; C12-C13-C14-N15 63°; C13-C14-N15-H42 -82° | 2.14 |
| 4 | C1-S2-C3-C4 -113°; C4-C5-N6-C7 -13°; C5-N6-C8-C9 -138°; C12-C13-C14-N15 -61°; C13-C14-N15-H42 57° | 2.31 |
| 5 | C1-S2-C3-C4 113°; C4-C5-N6-C7 175°; C5-N6-C8-C9 -153°; C12-C13-C14-N15 64°; C13-C14-N15-H42 162° | 3.11 |

### CSc1cc(N)c(N)c([C@@H](C)NC(=O)Nc2ccccc2)c1

| conformer | shape | ΔE (kcal/mol) |
| --- | --- | --- |
| 1 | C1-S2-C3-C4 -91°; C4-C5-N6-H27 -11°; C5-C7-N8-H29 37°; C7-C9-C10-C11 169°; C9-C10-N12-C13 110°; hydrogen bond N8-H···O14 2.13 Å | 0.00 |
| 2 | C1-S2-C3-C4 89°; C4-C5-N6-H27 -136°; C5-C7-N8-H29 38°; C7-C9-C10-C11 167°; C9-C10-N12-C13 113°; hydrogen bond N8-H···O14 2.07 Å | 0.31 |
| 3 | C1-S2-C3-C4 171°; C4-C5-N6-H27 -14°; C5-C7-N8-H29 44°; C7-C9-C10-C11 164°; C9-C10-N12-C13 113°; hydrogen bond N8-H···O14 2.06 Å | 0.62 |
| 4 | C1-S2-C3-C4 -91°; C4-C5-N6-H27 -136°; C5-C7-N8-H29 38°; C7-C9-C10-C11 166°; C9-C10-N12-C13 112°; hydrogen bond N8-H···O14 2.08 Å | 0.71 |
| 5 | C1-S2-C3-C4 83°; C4-C5-N6-H27 10°; C5-C7-N8-H29 -160°; C7-C9-C10-C11 148°; C9-C10-N12-C13 99°; hydrogen bond N8-H···O14 1.98 Å | 0.82 |